Computed electron affinities of radicals (isolated molecules, 298.15 K, machine-learned potential, ±2 kJ/mol)

radical,anion,electron affinity (kJ/mol)
CC(C)CNC(=O)[CH]C=[N+]=[N-],CC(C)CNC(=O)[CH-]C=[N+]=[N-],122.6
CN(C)N[C](C(=O)O)C(C)(C)C,CN(C)N[C-](C(=O)O)C(C)(C)C,148.1
CS[C](N)C(=O)OCC#N,CS[C-](N)C(=O)OCC#N,170.9
[CH2]C(=O)N(C)CC=O,[CH2-]C(=O)N(C)CC=O,180.4
CC(=O)OCNC(=O)[CH]CN,CC(=O)OCNC(=O)[CH-]CN,185.2
CSC(N)C(=O)O[CH]C#N,CSC(N)C(=O)O[CH-]C#N,194.8
CC(C)(C)C(Cl)CC[O],CC(C)(C)C(Cl)CC[O-],203.2
C=C(c1cc(C(C)(C)CC)[nH]n1)N(C)CC[O],C=C(c1cc(C(C)(C)CC)[nH]n1)N(C)CC[O-],203.5
[CH2]C(=O)OCNC(=O)CCN,[CH2-]C(=O)OCNC(=O)CCN,213.2
COC[CH]C(=O)OO,COC[CH-]C(=O)OO,238.8
COCCC(=O)O[O],COCCC(=O)O[O-],243.6
CC(C)C[N]C(=O)CC=[N+]=[N-],CC(C)C[N-]C(=O)CC=[N+]=[N-],291.0
C=C(C1=N[N]C(C(C)(C)CC)=C1)N(C)CCO,C=C(c1cc(C(C)(C)CC)[n-]n1)N(C)CCO,306.4
CC(=O)OC[N]C(=O)CCN,CC(=O)OC[N-]C(=O)CCN,309.2
COCNC(=S)[N]c1ccc(C(F)(F)F)cc1,COCNC(=S)[N-]c1ccc(C(F)(F)F)cc1,332.6
COC[N]C(=S)Nc1ccc(C(F)(F)F)cc1,COC[N-]C(=S)Nc1ccc(C(F)(F)F)cc1,350.3
COC(=O)C1=CC=C([N+](=O)[O-])[N]1,COC(=O)c1ccc([N+](=O)[O-])[n-]1,369.5
COC=COP([O])(=O)O,COC=COP(=O)([O-])O,373.8